# Enthalpies of isomers of C13H22F3NO3S (calculated, isolated molecules, 298.15 K, ±0.3 kcal/mol)

isomer	relative enthalpy (kcal/mol)
CC(=O)N[C@H]1CC[C@@H](S(=O)(=O)CC(C)C)[C@@H](C(F)(F)F)C1	0.0
CC(=O)N[C@H]1CC[C@H](S(=O)(=O)CC(C)C)[C@@H](C(F)(F)F)C1	1.1
CC(=O)N[C@H]1CC[C@@H](S(=O)(=O)CC(C)C)[C@H](C(F)(F)F)C1	1.1
CC(=O)N[C@H]1CC[C@H](S(=O)(=O)CC(C)C)[C@H](C(F)(F)F)C1	2.6